Reaction thermochemistry (computed, gas phase, 298.15 K, ±0.5 kcal/mol)

reaction: type; heat of reaction (kcal/mol)
- NC(O)CC=O + hydrogen ([H][H]) ⇌ NC(O)CCO: hydrogenation of the C=O bond; -17.2
- NC(O)CC=O + hydroxylamine (NO) ⇌ NC(O)CC=NO + water (O): oxime formation; -12.5
- NC(O)CC=O + chlorine (ClCl) ⇌ NC(O)C(Cl)C=O + hydrogen chloride (Cl): chlorination of a saturated carbon; -26.9
- NC(O)CC=O + methane (C) ⇌ formaldehyde (C=O) + CCC(N)O: exchange of groups with methane; 12.6
- CC(=O)CCC(N)=O + methylamine (CN) ⇌ CN=C(C)CCC(N)=O + water (O): imine formation with methylamine; -0.5
- CC(=O)CCC(N)=O + hydroxylamine (NO) ⇌ CC(CCC(N)=O)=NO + water (O): oxime formation; -9.4
- CC(=O)CCC(N)=O + chlorine (ClCl) ⇌ CC(=O)C(Cl)CC(N)=O + hydrogen chloride (Cl): chlorination of a saturated carbon; -27.6
- CC(=O)CCC(N)=O + methane (C) ⇌ acetamide (CC(N)=O) + 2-butanone (CCC(C)=O): exchange of groups with methane; 4.5
- CN(C)CCO + chlorine (ClCl) ⇌ CN(C)C(Cl)CO + hydrogen chloride (Cl): chlorination of a saturated carbon; -35.2
- CN(C)CCO ⇌ C=CN(C)C + water (O): loss of water; 5.2
- CN(C)CCO + chlorine (ClCl) ⇌ CN(C)CC(O)Cl + hydrogen chloride (Cl): chlorination of a saturated carbon; -33.7
- CN(C)CCO + methane (C) ⇌ CCN(C)C + methanol (CO): exchange of groups with methane; 7.8